## Calculated tautomeric equilibria (gas phase, 298.15 K, machine-learned potential, ±0.4 kcal/mol)

tautomer A: tautomer B; ΔH (A to B) (kcal/mol); ΔG (A to B) (kcal/mol)
- O=P(O)(O)OC(O)C=S: O=C(CS)OP(=O)(O)O; -24.1; -24.2
- O=P(O)(O)OC(O)=CS: O=C(CS)OP(=O)(O)O; -19.3; -19.0
- NCC1=C(O)OC1: NCC1COC1=O; -31.8; -31.7